## Vibrations, calculated (gas phase, harmonic)

### CC(=O)Nc1c(NN)cnn1CO, C6H11N5O2

Vibrational wavenumbers, cm⁻¹: 21, 42, 68, 71, 99, 136, 174, 193, 218, 268, 284, 314, 371, 430, 468, 529, 546, 593, 621, 630, 648, 687, 730, 774, 829, 862, 882, 955, 974, 993, 1026, 1061, 1087, 1125, 1154, 1185, 1219, 1271, 1301, 1310, 1338, 1396, 1409, 1418, 1431, 1470, 1479, 1493, 1497, 1502, 1525, 1556, 1654, 1684, 1755, 3051, 3062, 3144, 3158, 3158, 3243, 3450, 3554, 3567, 3607, 3720
Zero-point energy: 5.299 eV
Entropy at 298.15 K (vibrations below 60 cm^-1 counted as 60): 482.1 J/(mol K)
Rotational constants (GHz): 0.926, 0.762, 0.471

### CC(=O)Nc1c(NO)ccc2c1CCC2, C11H14N2O2

Vibrational wavenumbers, cm⁻¹: 53, 73, 74, 83, 132, 157, 167, 208, 230, 268, 278, 298, 342, 360, 370, 456, 490, 513, 531, 567, 592, 628, 635, 648, 732, 747, 785, 831, 854, 880, 897, 928, 941, 965, 1004, 1012, 1030, 1052, 1061, 1064, 1083, 1156, 1173, 1202, 1236, 1246, 1272, 1277, 1309, 1324, 1327, 1349, 1363, 1387, 1407, 1458, 1479, 1484, 1491, 1496, 1507, 1509, 1533, 1555, 1637, 1664, 1741, 3025, 3029, 3052, 3057, 3069, 3092, 3115, 3136, 3159, 3182, 3235, 3432, 3632, 3831
Zero-point energy: 6.549 eV
Entropy at 298.15 K (vibrations below 60 cm^-1 counted as 60): 493.6 J/(mol K)
Rotational constants (GHz): 0.827, 0.498, 0.326

### CC(=O)Nc1c(O)oc(CSc2ncn[nH]2)c1/N=C/n1ncnn1, C11H11N9O3S

Vibrational wavenumbers, cm⁻¹: 18, 40, 41, 47, 58, 66, 71, 81, 98, 109, 123, 141, 171, 185, 219, 234, 263, 283, 304, 325, 343, 347, 366, 392, 434, 490, 499, 533, 562, 593, 632, 646, 654, 663, 692, 704, 708, 713, 725, 752, 760, 818, 825, 883, 892, 904, 905, 914, 930, 976, 1015, 1023, 1026, 1031, 1034, 1062, 1135, 1136, 1146, 1169, 1193, 1208, 1217, 1230, 1265, 1280, 1293, 1305, 1314, 1318, 1345, 1372, 1378, 1409, 1415, 1452, 1468, 1475, 1479, 1494, 1496, 1514, 1551, 1590, 1626, 1686, 1699, 1739, 3054, 3061, 3122, 3143, 3155, 3159, 3273, 3297, 3334, 3537, 3621
Zero-point energy: 6.787 eV
Entropy at 298.15 K (vibrations below 60 cm^-1 counted as 60): 645.4 J/(mol K)
Rotational constants (GHz): 0.301, 0.172, 0.143

### CC(=O)Nc1c(O)oc(CSc2ncn[nH]2)c1/N=C\n1ncnn1, C11H11N9O3S

Vibrational wavenumbers, cm⁻¹: 20, 27, 44, 46, 53, 59, 73, 77, 90, 103, 114, 140, 160, 210, 225, 231, 243, 278, 287, 313, 342, 360, 394, 418, 484, 498, 503, 549, 562, 572, 604, 625, 635, 654, 672, 690, 692, 699, 714, 719, 731, 771, 812, 850, 894, 901, 906, 911, 944, 972, 1001, 1019, 1022, 1028, 1031, 1061, 1102, 1123, 1137, 1179, 1184, 1200, 1204, 1253, 1268, 1272, 1284, 1302, 1310, 1311, 1352, 1379, 1389, 1406, 1412, 1433, 1450, 1469, 1477, 1491, 1499, 1504, 1540, 1577, 1663, 1703, 1731, 1743, 3059, 3071, 3141, 3142, 3154, 3200, 3261, 3298, 3395, 3631, 3669
Zero-point energy: 6.782 eV
Entropy at 298.15 K (vibrations below 60 cm^-1 counted as 60): 646.7 J/(mol K)
Rotational constants (GHz): 0.322, 0.226, 0.164

### CC(=O)Nc1c(O[Si](C)(C)C)n[nH]c1S, C8H15N3O2SSi

Vibrational wavenumbers, cm⁻¹: 19, 41, 53, 60, 73, 95, 115, 135, 150, 154, 157, 173, 185, 198, 219, 236, 269, 282, 332, 335, 359, 370, 419, 456, 483, 565, 602, 622, 650, 654, 669, 681, 700, 708, 725, 775, 782, 810, 864, 874, 877, 906, 943, 969, 1019, 1059, 1067, 1177, 1240, 1281, 1289, 1290, 1292, 1296, 1407, 1429, 1452, 1461, 1462, 1464, 1469, 1478, 1480, 1491, 1500, 1531, 1590, 1640, 1735, 2623, 3031, 3032, 3033, 3059, 3111, 3112, 3116, 3121, 3131, 3132, 3138, 3158, 3639, 3688
Zero-point energy: 6.290 eV
Entropy at 298.15 K (vibrations below 60 cm^-1 counted as 60): 592.3 J/(mol K)
Rotational constants (GHz): 0.754, 0.283, 0.226

### CC(=O)Nc1c(P(C)C)[nH]c2c1[C@@](N)(CN)CC2, C12H21N4OP

Vibrational wavenumbers, cm⁻¹: 29, 47, 56, 62, 76, 99, 102, 120, 130, 150, 186, 198, 199, 211, 223, 242, 265, 283, 286, 315, 340, 371, 382, 395, 398, 424, 459, 477, 523, 554, 594, 617, 630, 653, 688, 696, 712, 723, 741, 816, 828, 863, 879, 886, 901, 916, 946, 967, 973, 976, 1000, 1027, 1037, 1048, 1059, 1092, 1115, 1138, 1157, 1190, 1208, 1236, 1262, 1289, 1307, 1313, 1318, 1332, 1362, 1372, 1386, 1406, 1406, 1437, 1463, 1468, 1476, 1477, 1480, 1483, 1490, 1495, 1499, 1505, 1531, 1568, 1621, 1668, 1670, 1748, 3024, 3028, 3030, 3041, 3048, 3056, 3082, 3091, 3108, 3112, 3114, 3132, 3133, 3135, 3157, 3472, 3487, 3554, 3570, 3611, 3676
Zero-point energy: 9.014 eV
Entropy at 298.15 K (vibrations below 60 cm^-1 counted as 60): 613.2 J/(mol K)
Rotational constants (GHz): 0.530, 0.284, 0.209